## Computed vibrations (isolated molecules, harmonic)

### NC(=O)[C@@H]1C[C@@H](Cc2ccccc2)CO1, C12H15NO2

Vibrational wavenumbers, cm⁻¹: 27, 33, 46, 60, 87, 116, 200, 239, 302, 312, 345, 355, 411, 416, 478, 484, 512, 573, 603, 629, 649, 698, 712, 759, 767, 826, 847, 859, 872, 927, 930, 938, 954, 988, 1005, 1018, 1024, 1050, 1071, 1076, 1098, 1117, 1119, 1141, 1172, 1182, 1199, 1210, 1233, 1263, 1282, 1306, 1330, 1335, 1344, 1353, 1366, 1377, 1402, 1414, 1487, 1491, 1498, 1528, 1533, 1596, 1632, 1654, 1766, 3010, 3028, 3035, 3054, 3078, 3080, 3104, 3137, 3167, 3169, 3186, 3195, 3208, 3599, 3743
Zero-point energy: 6.907 eV
Entropy at 298.15 K (vibrations below 60 cm^-1 counted as 60): 490.3 J/(mol K)
Rotational constants (GHz): 1.408, 0.281, 0.274

### NC(=O)[C@@H]1C[C@H](Cc2ccccc2)CO1, C12H15NO2

Vibrational wavenumbers, cm⁻¹: 36, 50, 64, 82, 90, 134, 219, 273, 294, 305, 333, 345, 393, 414, 482, 498, 505, 587, 620, 629, 692, 713, 730, 755, 761, 817, 845, 864, 865, 925, 936, 948, 963, 992, 995, 1008, 1019, 1029, 1051, 1073, 1100, 1105, 1119, 1134, 1168, 1176, 1203, 1211, 1235, 1245, 1282, 1300, 1330, 1335, 1342, 1352, 1367, 1389, 1395, 1408, 1488, 1499, 1504, 1527, 1535, 1600, 1632, 1654, 1760, 3023, 3035, 3050, 3066, 3078, 3090, 3097, 3142, 3162, 3173, 3184, 3194, 3206, 3601, 3746
Zero-point energy: 6.917 eV
Entropy at 298.15 K (vibrations below 60 cm^-1 counted as 60): 483.3 J/(mol K)
Rotational constants (GHz): 1.117, 0.403, 0.332